Deprotonation enthalpies (computed, gas phase, 298.15 K, from a machine-learned potential, ±3 kJ/mol)

NCNS(=O)(=O)c1cccc([N+](=O)[O-])c1

{"ion_formed": "NC[N-]S(=O)(=O)c1cccc([N+](=O)[O-])c1", "atom": "N", "deprotonation_enthalpy_kj_per_mol": 1389}

NCc1cccc(S(=O)(=O)NCBr)c1

{"ion_formed": "[NH-]Cc1cccc(S(=O)(=O)NCBr)c1", "atom": "N", "deprotonation_enthalpy_kj_per_mol": 1590}

NCc1cccc(S(=O)(=O)NCC(=O)O)c1

{"ion_formed": "NCc1cccc(S(=O)(=O)NCC(=O)[O-])c1", "atom": "O", "deprotonation_enthalpy_kj_per_mol": 1346}
{"ion_formed": "NCc1cccc(S(=O)(=O)[N-]CC(=O)O)c1", "atom": "N", "deprotonation_enthalpy_kj_per_mol": 1422}
{"ion_formed": "NCc1cccc(S(=O)(=O)N[CH-]C(=O)O)c1", "atom": "C", "deprotonation_enthalpy_kj_per_mol": 1443}

NCc1cccc(S(=O)(=O)NCC(N)=O)c1

{"ion_formed": "NCc1cccc(S(=O)(=O)[N-]CC(N)=O)c1", "atom": "N", "deprotonation_enthalpy_kj_per_mol": 1394}
{"ion_formed": "[NH-]C(=O)CNS(=O)(=O)c1cccc(CN)c1", "atom": "N", "deprotonation_enthalpy_kj_per_mol": 1411}
{"ion_formed": "NCc1cccc(S(=O)(=O)N[CH-]C(N)=O)c1", "atom": "C", "deprotonation_enthalpy_kj_per_mol": 1461}

NCc1cccc(S(=O)(=O)NCCO)c1

{"ion_formed": "NCc1cccc(S(=O)(=O)[N-]CCO)c1", "atom": "N", "deprotonation_enthalpy_kj_per_mol": 1410}
{"ion_formed": "NCc1cccc(S(=O)(=O)NCC[O-])c1", "atom": "O", "deprotonation_enthalpy_kj_per_mol": 1445}
{"ion_formed": "[NH-]Cc1cccc(S(=O)(=O)NCCO)c1", "atom": "N", "deprotonation_enthalpy_kj_per_mol": 1581}

NCc1cccc(S(=O)(=O)NCCl)c1

{"ion_formed": "NCc1cccc(S(=O)(=O)[N-]CCl)c1", "atom": "N", "deprotonation_enthalpy_kj_per_mol": 1382}
{"ion_formed": "[NH-]Cc1cccc(S(=O)(=O)NCCl)c1", "atom": "N", "deprotonation_enthalpy_kj_per_mol": 1582}